Conformers, computed (isolated molecules, atoms numbered as in the SMILES, hydrogens last, from a machine-learned potential, ±0.4 kJ/mol)

Cl[C@@H]1CC[C@](CCCc2ccncn2)(CNc2ncco2)CC1

conformer: shape | energy above the lowest (kJ/mol)
1: C4-C5-C6-C7 -51°; C5-C6-C7-C8 -163°; C6-C7-C8-C9 175°; C7-C8-C9-C10 -64°; C4-C5-C15-N16 -178°; Cl1 on C2 axial; C6 on C5 axial; C15 on C5 equatorial | 0.0
2: C4-C5-C6-C7 -53°; C5-C6-C7-C8 -167°; C6-C7-C8-C9 172°; C7-C8-C9-C10 -68°; C4-C5-C15-N16 -175° | 20.7
3: C4-C5-C6-C7 -175°; C5-C6-C7-C8 95°; C6-C7-C8-C9 -146°; C7-C8-C9-C10 -149°; C4-C5-C15-N16 59°; Cl1 on C2 axial; C6 on C5 axial; C15 on C5 equatorial | 21.8
4: C4-C5-C6-C7 -68°; C5-C6-C7-C8 -171°; C6-C7-C8-C9 61°; C7-C8-C9-C10 64°; C4-C5-C15-N16 171° | 27.1
5: C4-C5-C6-C7 55°; C5-C6-C7-C8 176°; C6-C7-C8-C9 -68°; C7-C8-C9-C10 -82°; C4-C5-C15-N16 179°; Cl1 on C2 axial; C6 on C5 axial; C15 on C5 equatorial | 28.8

Cl[C@@H]1CC[C@@](CCCc2ccncn2)(CNc2ncco2)CC1

1: C4-C5-C6-C7 62°; C5-C6-C7-C8 168°; C6-C7-C8-C9 -70°; C7-C8-C9-C10 173°; C4-C5-C15-N16 -172°; hydrogen bond N16-H···N14 2.02 Å | 0.0
2: C4-C5-C6-C7 71°; C5-C6-C7-C8 -162°; C6-C7-C8-C9 65°; C7-C8-C9-C10 -128°; C4-C5-C15-N16 -175° | 11.8
3: C4-C5-C6-C7 -71°; C5-C6-C7-C8 177°; C6-C7-C8-C9 -65°; C7-C8-C9-C10 -76°; C4-C5-C15-N16 171° | 15.2
4: C4-C5-C6-C7 -164°; C5-C6-C7-C8 -60°; C6-C7-C8-C9 -174°; C7-C8-C9-C10 -100°; C4-C5-C15-N16 125°; Cl1 on C2 equatorial; C6 on C5 axial; C15 on C5 equatorial | 16.7
5: C4-C5-C6-C7 171°; C5-C6-C7-C8 170°; C6-C7-C8-C9 60°; C7-C8-C9-C10 75°; C4-C5-C15-N16 55° | 20.8

Cl[C@@H]1CC[C@H](CN[C@H]2CCSC[C@H]3NCCC[C@H]3C2)CC1

1: C4-C5-C6-N7 171°; C5-C6-N7-C8 171°; C6-N7-C8-C9 158°; Cl1 on C2 axial; C6 on C5 equatorial; C12 on C13 axial; C19 on C18 equatorial | 0.0
2: C4-C5-C6-N7 -178°; C5-C6-N7-C8 -59°; C6-N7-C8-C9 165°; Cl1 on C2 axial; C6 on C5 equatorial; C12 on C13 axial; C19 on C18 equatorial | 2.7
3: C4-C5-C6-N7 -90°; C5-C6-N7-C8 67°; C6-N7-C8-C9 60°; Cl1 on C2 axial; C6 on C5 equatorial; C12 on C13 axial; C19 on C18 equatorial | 7.6
4: C4-C5-C6-N7 62°; C5-C6-N7-C8 63°; C6-N7-C8-C9 121°; Cl1 on C2 axial; C6 on C5 equatorial; C12 on C13 axial; C19 on C18 equatorial | 8.3
5: C4-C5-C6-N7 60°; C5-C6-N7-C8 -97°; C6-N7-C8-C9 166°; Cl1 on C2 axial; C6 on C5 equatorial; C12 on C13 axial; C19 on C18 equatorial | 9.0

Cl[C@@H]1CC[C@H](CN[C@H]2CCSC[C@H]3NCCC[C@@H]3C2)CC1

1: C4-C5-C6-N7 60°; C5-C6-N7-C8 -176°; C6-N7-C8-C9 82° | 0.0
2: C4-C5-C6-N7 179°; C5-C6-N7-C8 -66°; C6-N7-C8-C9 161° | 5.4
3: C4-C5-C6-N7 65°; C5-C6-N7-C8 179°; C6-N7-C8-C9 75° | 6.3
4: C4-C5-C6-N7 60°; C5-C6-N7-C8 -174°; C6-N7-C8-C9 -52° | 7.6
5: C4-C5-C6-N7 59°; C5-C6-N7-C8 -104°; C6-N7-C8-C9 168° | 10.3